Calculated bonds broken and formed (gas phase, 298.15 K, bond dissociation enthalpies in kJ/mol, ±2 kJ/mol):

CCc1cccc(NC(C)=O)c1 + water, O → CCc1cccc(NC(=O)CO)c1 + hydrogen, [H][H]; broken C-H in CCc1cccc(NC(C)=O)c1 409.5, O-H in water, O 496.4; formed C-O in CCc1cccc(NC(=O)CO)c1 382.4, H-H in hydrogen, [H][H] 435.4; ΔH 905.9 - 817.8 = 88.1 kJ/mol